**Conformers, computed (isolated molecules, atoms numbered as in the SMILES, hydrogens last, from a machine-learned potential, ±0.4 kJ/mol)**

O=C(O)N1CCCCC1=O

| conformer | shape | ΔE (kJ/mol) |
| --- | --- | --- |
| 1 | O1-C2-O3-H11 -178°; O1-C2-N4-C5 1°; hydrogen bond O3-H···O10 1.59 Å | 0.0 |
| 2 | O1-C2-O3-H11 180°; O1-C2-N4-C5 0°; hydrogen bond O3-H···O10 1.62 Å | 5.3 |
| 3 | O1-C2-O3-H11 -180°; O1-C2-N4-C5 1°; hydrogen bond O3-H···O10 1.62 Å | 5.3 |

CC(=O)Nc1cn(CO)cn1

| conformer | shape | ΔE (kJ/mol) |
| --- | --- | --- |
| 1 | C1-C2-N4-C5 179°; C2-N4-C5-C6 2°; C6-N7-C8-O9 -87°; N7-C8-O9-H19 64° | 0.0 |
| 2 | C1-C2-N4-C5 -177°; C2-N4-C5-C6 -2°; C6-N7-C8-O9 87°; N7-C8-O9-H19 -65° | 0.1 |
| 3 | C1-C2-N4-C5 0°; C2-N4-C5-C6 3°; C6-N7-C8-O9 -65°; N7-C8-O9-H19 -63° | 18.3 |
| 4 | C1-C2-N4-C5 7°; C2-N4-C5-C6 -130°; C6-N7-C8-O9 90°; N7-C8-O9-H19 -66° | 23.2 |
| 5 | C1-C2-N4-C5 1°; C2-N4-C5-C6 -6°; C6-N7-C8-O9 71°; N7-C8-O9-H19 -161° | 27.4 |

N#Cc1ccc(CSCc2ccccc2)cc1

| conformer | shape | ΔE (kJ/mol) |
| --- | --- | --- |
| 1 | C5-C6-C7-S8 -124°; C6-C7-S8-C9 60°; C7-S8-C9-C10 57°; S8-C9-C10-C11 54° | 0.0 |
| 2 | C5-C6-C7-S8 123°; C6-C7-S8-C9 -82°; C7-S8-C9-C10 57°; S8-C9-C10-C11 -126° | 2.4 |
| 3 | C5-C6-C7-S8 134°; C6-C7-S8-C9 -62°; C7-S8-C9-C10 79°; S8-C9-C10-C11 61° | 2.8 |
| 4 | C5-C6-C7-S8 87°; C6-C7-S8-C9 -178°; C7-S8-C9-C10 60°; S8-C9-C10-C11 -113° | 7.6 |

C=C(C)[C@@H](NCl)C(=O)O

| conformer | shape | ΔE (kJ/mol) |
| --- | --- | --- |
| 1 | C1-C2-C4-N5 -100°; C2-C4-N5-Cl6 -171°; C2-C4-C7-O8 -89°; C4-C7-O9-H17 -178° | 0.0 |
| 2 | C1-C2-C4-N5 131°; C2-C4-N5-Cl6 -173°; C2-C4-C7-O8 -88°; C4-C7-O9-H17 -177° | 3.1 |
| 3 | C1-C2-C4-N5 -21°; C2-C4-N5-Cl6 -163°; C2-C4-C7-O8 80°; C4-C7-O9-H17 -5° | 7.0 |
| 4 | C1-C2-C4-N5 116°; C2-C4-N5-Cl6 -162°; C2-C4-C7-O8 80°; C4-C7-O9-H17 -5° | 9.5 |
| 5 | C1-C2-C4-N5 -19°; C2-C4-N5-Cl6 -75°; C2-C4-C7-O8 18°; C4-C7-O9-H17 -179° | 13.6 |

ON[C@@]12CCN[C@H]1CCN2

| conformer | shape | ΔE (kJ/mol) |
| --- | --- | --- |
| 1 | H11-O1-N2-C3 129°; O1-N2-C3-C4 61° | 0.0 |
| 2 | H11-O1-N2-C3 -46°; O1-N2-C3-C4 -47°; hydrogen bond O1-H···N6 1.94 Å | 3.3 |
| 3 | H11-O1-N2-C3 -75°; O1-N2-C3-C4 -29°; hydrogen bond O1-H···N6 2.17 Å | 8.2 |
| 4 | H11-O1-N2-C3 129°; O1-N2-C3-C4 69° | 8.3 |
| 5 | H11-O1-N2-C3 123°; O1-N2-C3-C4 176° | 16.9 |

c1cnc2c(c1)[C@@H](CC[C@@H]1CCNC[C@@H]3SCN[C@@H]3C1)CCC2

| conformer | shape | ΔE (kJ/mol) |
| --- | --- | --- |
| 1 | C5-C7-C8-C9 56°; C7-C8-C9-C10 171°; C8-C9-C10-C11 -169° | 0.0 |
| 2 | C5-C7-C8-C9 -177°; C7-C8-C9-C10 176°; C8-C9-C10-C11 -61° | 2.0 |
| 3 | C5-C7-C8-C9 -67°; C7-C8-C9-C10 -175°; C8-C9-C10-C11 -68° | 5.3 |
| 4 | C5-C7-C8-C9 43°; C7-C8-C9-C10 61°; C8-C9-C10-C11 -173° | 6.1 |
| 5 | C5-C7-C8-C9 -175°; C7-C8-C9-C10 174°; C8-C9-C10-C11 -74° | 6.7 |